**Enthalpies of isomers of C15H25FN4O2 (computed, isolated molecules, 298.15 K, ±1.3 kJ/mol)**

{"isomer": "CC[C@H](CNC(C)=O)c1nc(F)c(N)c([C@@H](CO)C(C)C)n1", "enthalpy_above_the_lowest_of_these_kj_per_mol": 0}
{"isomer": "CC[C@H](CNC(C)=O)c1nc(F)c(N)c([C@H](CO)C(C)C)n1", "enthalpy_above_the_lowest_of_these_kj_per_mol": 6}